Acidities (calculated, gas phase, 298.15 K, machine-learned potential, ±0.5 kcal/mol)

CS(=O)(=O)c1cccc(C#N)c1

ion formed	atom	deprotonation enthalpy (kcal/mol)
[CH2-]S(=O)(=O)c1cccc(C#N)c1	C	353.9

CS(=O)(=O)c1cccc(C2CCC2)c1

ion formed	atom	deprotonation enthalpy (kcal/mol)
[CH2-]S(=O)(=O)c1cccc(C2CCC2)c1	C	363.7

CS(=O)(=O)c1cccc(Cl)c1

ion formed	atom	deprotonation enthalpy (kcal/mol)
[CH2-]S(=O)(=O)c1cccc(Cl)c1	C	358.7

CS(=O)(=O)c1cccc(O)c1

ion formed	atom	deprotonation enthalpy (kcal/mol)
CS(=O)(=O)c1cccc([O-])c1	O	335.6
[CH2-]S(=O)(=O)c1cccc(O)c1	C	361.9

CS(=O)c1cccc(C(=O)O)c1

ion formed	atom	deprotonation enthalpy (kcal/mol)
CS(=O)c1cccc(C(=O)[O-])c1	O	332.5
[CH2-]S(=O)c1cccc(C(=O)O)c1	C	365.3

CS(=O)c1cccc(C(N)=O)c1

ion formed	atom	deprotonation enthalpy (kcal/mol)
CS(=O)c1cccc(C([NH-])=O)c1	N	346.9
[CH2-]S(=O)c1cccc(C(N)=O)c1	C	363.8

CS(=O)c1cccc(C2CCC2)c1

ion formed	atom	deprotonation enthalpy (kcal/mol)
[CH2-]S(=O)c1cccc(C2CCC2)c1	C	370.0

CSc1cccc(C(=O)O)c1

ion formed	atom	deprotonation enthalpy (kcal/mol)
CSc1cccc(C(=O)[O-])c1	O	337.8